# Computed reaction enthalpies from bond strengths (gas phase, 298.15 K, bond dissociation enthalpies in kJ/mol, ±1.8 kJ/mol)

N#CCNCF + Cl → FCCl + N#CCN
Broken: C-N in N#CCNCF 387, Cl-H in Cl 431
Formed: C-Cl in FCCl 355, N-H in N#CCN 430
ΔH = 818 - 785 = 33 kJ/mol